Electron affinities of radicals (computed, isolated molecules, 298.15 K, machine-learned potential, ±0.02 eV)

radical: anion | electron affinity (eV)
[CH2]S(=O)CSC(=O)CC1CCC1: [CH2-]S(=O)CSC(=O)CC1CCC1 | 2.040
CS(=O)[CH]SC(=O)CC1CCC1: CS(=O)[CH-]SC(=O)CC1CCC1 | 2.185
CS(=O)CSC(=O)[CH]C1CCC1: CS(=O)CSC(=O)[CH-]C1CCC1 | 2.641
[CH2]S(=O)CSC(=O)CCN: [CH2-]S(=O)CSC(=O)CCN | 2.152
CS(=O)[CH]SC(=O)CCN: CS(=O)[CH-]SC(=O)CCN | 2.342
CS(=O)CSC(=O)[CH]CN: CS(=O)CSC(=O)[CH-]CN | 2.716
CS(=O)CSC(=O)CC[NH]: CS(=O)CSC(=O)CC[NH-] | 1.692
[CH2]S(=O)CSC(=O)CCc1ccccc1: [CH2-]S(=O)CSC(=O)CCc1ccccc1 | 2.010
CS(=O)[CH]SC(=O)CCc1ccccc1: CS(=O)[CH-]SC(=O)CCc1ccccc1 | 2.220
CS(=O)CSC(=O)[CH]Cc1ccccc1: CS(=O)CSC(=O)[CH-]Cc1ccccc1 | 2.723
[CH2]S(=O)CSC(=O)CN: [CH2-]S(=O)CSC(=O)CN | 2.302
CS(=O)[CH]SC(=O)CN: CS(=O)[CH-]SC(=O)CN | 2.270
CS(=O)CSC(=O)[CH]N: CS(=O)CSC(=O)[CH-]N | 2.014
CS(=O)CSC(=O)C[NH]: CS(=O)CSC(=O)C[NH-] | 2.010
[CH2]S(=O)CSC(=O)COC(F)(F)F: [CH2-]S(=O)CSC(=O)COC(F)(F)F | 2.258
CS(=O)[CH]SC(=O)COC(F)(F)F: CS(=O)[CH-]SC(=O)COC(F)(F)F | 2.513
CS(=O)CSC(=O)[CH]OC(F)(F)F: CS(=O)CSC(=O)[CH-]OC(F)(F)F | 2.945
[CH2]S(=O)CSC(=O)C[Si](C)(C)C: [CH2-]S(=O)CSC(=O)C[Si](C)(C)C | 1.967
CS(=O)[CH]SC(=O)C[Si](C)(C)C: CS(=O)[CH-]SC(=O)C[Si](C)(C)C | 2.249
CS(=O)CSC(=O)[CH][Si](C)(C)C: CS(=O)CSC(=O)[CH-][Si](C)(C)C | 3.021
[CH2]S(=O)CSC(=O)Cc1ccc(N)cc1: [CH2-]S(=O)CSC(=O)Cc1ccc(N)cc1 | 2.103
CS(=O)[CH]SC(=O)Cc1ccc(N)cc1: CS(=O)[CH-]SC(=O)Cc1ccc(N)cc1 | 2.261
CS(=O)CSC(=O)[CH]c1ccc(N)cc1: CS(=O)CSC(=O)[CH-]c1ccc(N)cc1 | 2.298
CS(=O)CSC(=O)Cc1ccc([NH])cc1: CS(=O)CSC(=O)Cc1ccc([NH-])cc1 | 2.261
CSC(=O)[CH]C#N: CSC(=O)[CH-]C#N | 3.032
CSC(=O)[CH]C(F)F: CSC(=O)[CH-]C(F)F | 2.803
CSC(=O)[CH]C1CC1: CSC(=O)[CH-]C1CC1 | 1.825
CSC(=O)[CH]C1CO1: CSC(=O)[CH-]C1CO1 | 2.293
CSC(=O)[CH]CCO: CSC(=O)[CH-]CCO | 2.328
CSC(=O)CCC[O]: CSC(=O)CCC[O-] | 2.118